Acidities of C=CC=CC(=O)c1ccc(N)cc1, calculated (gas phase, 298.15 K, from a machine-learned potential, ±2 kJ/mol):

ion formed: atom; deprotonation enthalpy (kJ/mol)
C=CC=CC(=O)c1ccc([NH-])cc1: N; 1456